# Proton affinities (calculated, isolated molecules, 298.15 K, from a machine-learned potential, ±0.02 eV)

## COc1cc(OC(C)=O)co1

ion formed: atom; proton affinity (eV)
- COc1cc(OC(C)=[OH+])co1: O; 8.562
- C[OH+]c1cc(OC(C)=O)co1: O; 7.731

## CC(=O)OCC=CCCc1ccccc1

- CC(=[OH+])OCC=CCCc1ccccc1: O; 9.143
- CC(=O)[OH+]CC=CCCc1ccccc1: O; 8.473

## C#CC=CN(C)C

- C#CC=C[NH+](C)C: N; 9.534

## O=C(OC(F)(F)F)C1CC1

- [OH+]=C(OC(F)(F)F)C1CC1: O; 8.094

## CSc1ccc(OC(C)=O)nn1

- CSc1ccc(OC(C)=O)[nH+]n1: N; 9.816
- CSc1ccc(OC(C)=O)n[nH+]1: N; 9.676
- C[SH+]c1ccc(OC(C)=O)nn1: S; 8.389

## Nc1ccc(C=NO)cc1

- Nc1ccc(C=[NH+]O)cc1: N; 9.559
- [NH3+]c1ccc(C=NO)cc1: N; 9.053
- Nc1ccc(C=N[OH2+])cc1: O; 8.251

## NCSCF

- [NH3+]CSCF: N; 9.292